# Calculated conformers (gas phase, atoms numbered as in the SMILES, hydrogens last, ±0.1 kcal/mol)

## C[C@@H]1CC[C@H]([P@@](C)[C@H](NN)S(C)(=O)=O)[C@H](C)C1

conformer: shape, relative energy (kcal/mol)
1: C4-C5-P6-C7 42°; C5-P6-C8-N9 -65°; P6-C8-N9-N10 154°; C8-N9-N10-H32 -161°; P6-C8-S11-C12 -66°; C1 on C2 equatorial; P6 on C5 axial; C16 on C15 equatorial; hydrogen bond N10-H···O13 2.29 Å, 0.00
2: C4-C5-P6-C7 42°; C5-P6-C8-N9 -93°; P6-C8-N9-N10 74°; C8-N9-N10-H32 -158°; P6-C8-S11-C12 54°; C1 on C2 equatorial; P6 on C5 axial; C16 on C15 equatorial; hydrogen bond N9-H···O14 2.21 Å, 4.07
3: C4-C5-P6-C7 68°; C5-P6-C8-N9 89°; P6-C8-N9-N10 171°; C8-N9-N10-H32 -149°; P6-C8-S11-C12 -142°; C1 on C2 axial; P6 on C5 equatorial; C16 on C15 axial, 4.83
4: C4-C5-P6-C7 65°; C5-P6-C8-N9 -61°; P6-C8-N9-N10 154°; C8-N9-N10-H32 -160°; P6-C8-S11-C12 -66°; hydrogen bond N10-H···O14 2.29 Å, 5.59
5: C4-C5-P6-C7 -31°; C5-P6-C8-N9 -71°; P6-C8-N9-N10 155°; C8-N9-N10-H32 -160°; P6-C8-S11-C12 -64°; hydrogen bond N10-H···O14 2.27 Å, 6.71

## CCO[C@@H](CC[C@H]1CC[C@@H](NNCO)S1)c1cccnn1

1: C1-C2-O3-C4 -177°; C2-O3-C4-C5 165°; O3-C4-C5-C6 -53°; C4-C5-C6-C7 -53°; C5-C6-C7-C8 -177°, 0.00
2: C1-C2-O3-C4 179°; C2-O3-C4-C5 157°; O3-C4-C5-C6 66°; C4-C5-C6-C7 -68°; C5-C6-C7-C8 -177°, 0.17
3: C1-C2-O3-C4 -180°; C2-O3-C4-C5 166°; O3-C4-C5-C6 -179°; C4-C5-C6-C7 177°; C5-C6-C7-C8 177°, 2.59
4: C1-C2-O3-C4 -66°; C2-O3-C4-C5 -177°; O3-C4-C5-C6 -155°; C4-C5-C6-C7 -127°; C5-C6-C7-C8 -46°; hydrogen bond O14-H···N20 2.09 Å, 3.10
5: C1-C2-O3-C4 69°; C2-O3-C4-C5 145°; O3-C4-C5-C6 -62°; C4-C5-C6-C7 -178°; C5-C6-C7-C8 -179°, 3.22

## CC(=O)Nc1ccnc(C=O)n1

1: C1-C2-N4-C5 177°; C2-N4-C5-C6 -1°; N8-C9-C10-O11 -179°, 0.00
2: C1-C2-N4-C5 178°; C2-N4-C5-C6 0°; N8-C9-C10-O11 0°, 1.03
3: C1-C2-N4-C5 0°; C2-N4-C5-C6 180°; N8-C9-C10-O11 -179°, 3.28
4: C1-C2-N4-C5 1°; C2-N4-C5-C6 179°; N8-C9-C10-O11 0°, 4.87
5: C1-C2-N4-C5 0°; C2-N4-C5-C6 0°; N8-C9-C10-O11 180°, 5.32